**Computed geometry of C=C[C@H](OC(=O)Cc1cccs1)c1ccncc1, C14H13NO2S (isolated molecules, Å, at the energy minimum)**

31
C=C[C@H](OC(=O)Cc1cccs1)c1ccncc1
H -0.729 0.385 -3.483
C -0.309 -2.236 2.807
H 2.433 1.039 -2.276
C -0.262 -0.284 -2.773
C 0.710 -0.747 -0.648
C 2.311 2.051 -1.916
H 1.299 -2.794 -0.401
N 0.491 -2.511 -2.270
O -2.471 1.097 -0.181
C 1.183 2.460 -1.341
H -2.769 1.094 2.352
C -0.039 1.615 -1.139
H 1.088 3.479 -0.986
C -0.060 -1.620 -3.099
H -0.407 -3.309 2.766
C -1.715 1.199 2.109
C -1.313 -1.326 2.377
C 0.800 -1.598 3.288
C 0.133 0.169 -1.521
O -0.351 1.719 0.268
H -0.877 2.033 -1.699
H 3.141 2.730 -2.040
H 1.697 -2.035 3.692
S 0.625 0.103 3.217
H -2.260 -1.621 1.949
C -1.598 1.340 0.609
H 1.026 -0.450 0.343
C -0.950 -0.018 2.543
H -0.362 -1.995 -4.068
H -1.323 2.095 2.590
C 0.860 -2.063 -1.067

Rotational constants (GHz): 0.538, 0.319, 0.271